Computed positions (Å), molecules relaxed and distorted. Atoms in the order of the SMILES, hydrogens last

**CC(=O)O[C@@H](Cl)CCC#N**

Relaxed:
atom x y z
C1 1.030 1.716 -2.360
C2 1.292 0.416 -1.670
O3 2.114 -0.401 -1.968
O4 0.446 0.267 -0.602
C5 0.654 -0.877 0.189
Cl6 1.954 -0.551 1.377
C7 -0.643 -1.218 0.884
C8 -1.179 -0.069 1.737
C9 -2.470 -0.414 2.327
N10 -3.493 -0.709 2.777
H11 1.568 1.739 -3.300
H12 1.376 2.526 -1.720
H13 -0.036 1.850 -2.521
H14 1.023 -1.692 -0.425
H15 -1.369 -1.472 0.111
H16 -0.485 -2.102 1.498
H17 -1.303 0.827 1.130
H18 -0.479 0.167 2.538

2189 meV higher:
atom x y z
C1 1.030 1.716 -2.360
C2 1.292 0.416 -1.670
O3 2.114 -0.401 -1.968
O4 0.192 0.222 -0.283
C5 0.654 -0.877 0.189
Cl6 1.954 -0.551 1.377
C7 -0.643 -1.218 0.884
C8 -1.179 -0.069 1.737
C9 -2.470 -0.414 2.327
N10 -3.493 -0.709 2.777
H11 1.568 1.739 -3.300
H12 1.376 2.526 -1.720
H13 -0.036 1.850 -2.521
H14 1.023 -1.692 -0.425
H15 -1.369 -1.472 0.111
H16 -0.485 -2.102 1.498
H17 -1.303 0.827 1.130
H18 -0.479 0.167 2.538

**COP(=O)(OC)O[C@@H]1C[C@H](CN)CO1**

Relaxed:
atom x y z
C1 -0.454 0.180 -4.185
O2 -0.775 -0.111 -2.819
P3 0.393 -0.596 -1.892
O4 1.147 -1.776 -2.297
O5 1.276 0.708 -1.759
C6 2.679 0.580 -1.477
O7 -0.434 -0.742 -0.557
C8 0.124 -1.516 0.522
C9 -0.929 -1.585 1.607
C10 -0.707 -0.287 2.405
C11 -1.812 0.732 2.187
N12 -1.554 1.937 2.975
C13 0.658 0.210 1.890
O14 1.204 -0.848 1.089
H15 -1.392 0.399 -4.680
H16 0.205 1.044 -4.237
H17 0.021 -0.681 -4.651
H18 2.821 0.270 -0.444
H19 3.109 1.563 -1.639
H20 3.128 -0.150 -2.144
H21 0.482 -2.461 0.124
H22 -1.929 -1.662 1.186
H23 -0.738 -2.461 2.223
H24 -0.645 -0.497 3.472
H25 -1.910 0.919 1.111
H26 -2.755 0.307 2.532
H27 -2.350 2.558 2.936
H28 -0.776 2.453 2.584
H29 1.376 0.418 2.677
H30 0.539 1.100 1.263

11522 meV higher:
atom x y z
C1 -0.414 0.197 -3.974
O2 -0.732 -0.152 -2.794
P3 0.409 -0.548 -1.920
O4 1.328 -1.750 -2.325
O5 1.204 0.699 -1.631
C6 2.768 0.226 -1.486
O7 -0.522 -0.767 -0.452
C8 -0.076 -1.531 0.513
C9 -1.013 -1.603 1.537
C10 -0.855 -0.278 2.288
C11 -1.943 0.675 2.201
N12 -1.422 1.774 3.138
C13 0.539 0.328 1.978
O14 1.273 -0.786 1.091
H15 -1.370 0.527 -4.603
H16 0.181 0.924 -4.168
H17 -0.036 -0.593 -4.808
H18 2.767 0.283 -0.530
H19 2.927 1.421 -1.533
H20 3.336 -0.256 -2.123
H21 0.490 -2.393 0.106
H22 -2.016 -1.374 1.145
H23 -0.681 -2.432 2.187
H24 -0.585 -0.384 3.583
H25 -1.880 0.964 1.074
H26 -2.648 0.363 2.442
H27 -2.102 2.700 2.987
H28 -0.832 2.455 2.628
H29 1.213 0.428 2.648
H30 0.452 1.127 1.298

**CC(=O)O/C=C/[C@@H](F)C=O**

Relaxed:
atom x y z
C1 1.220 1.798 -2.798
C2 0.115 1.395 -1.874
O3 -1.046 1.662 -1.992
O4 0.620 0.661 -0.837
C5 -0.277 0.224 0.110
C6 0.175 -0.452 1.159
C7 -0.736 -0.977 2.220
F8 -2.042 -0.595 1.982
C9 -0.685 -2.494 2.224
O10 0.225 -3.109 2.719
H11 1.771 0.917 -3.120
H12 0.804 2.318 -3.652
H13 1.914 2.446 -2.267
H14 -1.310 0.477 -0.067
H15 1.228 -0.671 1.273
H16 -0.447 -0.613 3.207
H17 -1.530 -2.985 1.714

3129 meV higher:
atom x y z
C1 1.195 1.850 -2.831
C2 0.119 1.394 -1.933
O3 -1.013 1.716 -2.062
O4 0.544 0.750 -0.826
C5 -0.391 0.160 0.151
C6 0.190 -0.411 1.133
C7 -0.703 -1.044 2.193
F8 -2.050 -0.651 1.837
C9 -0.718 -2.475 2.227
O10 0.324 -3.195 2.791
H11 1.726 0.812 -3.175
H12 0.807 2.196 -3.564
H13 1.849 2.481 -2.212
H14 -1.324 0.410 0.030
H15 1.222 -0.627 1.218
H16 -0.341 -0.638 3.230
H17 -1.592 -3.063 1.771

**C[S@@](=O)/C=C/C=C\S(C)(=O)=O**

1352 meV higher:
atom x y z
C1 -3.329 1.861 1.013
S2 -1.619 2.316 0.791
O3 -0.837 1.948 1.945
C4 -1.302 1.264 -0.514
C5 -0.400 0.244 -0.395
C6 0.071 -0.550 -1.483
C7 1.066 -1.579 -1.397
S8 1.841 -2.098 0.088
C9 2.952 -0.760 0.417
O10 0.962 -2.058 1.156
O11 2.495 -3.270 -0.327
H12 -3.815 1.987 0.084
H13 -3.779 2.419 1.779
H14 -3.308 0.762 1.237
H15 -1.663 1.444 -1.583
H16 0.011 0.269 0.622
H17 -0.409 -0.385 -2.429
H18 1.217 -2.188 -2.321
H19 3.676 -0.744 -0.547
H20 2.581 0.163 0.487
H21 3.582 -1.097 1.282

Relaxed:
atom x y z
C1 -3.330 1.798 1.017
S2 -1.637 2.365 0.789
O3 -0.868 1.911 1.966
C4 -1.256 1.266 -0.550
C5 -0.348 0.299 -0.370
C6 0.075 -0.556 -1.463
C7 0.986 -1.539 -1.408
S8 1.833 -2.057 0.050
C9 3.032 -0.787 0.321
O10 0.924 -2.038 1.157
O11 2.530 -3.258 -0.300
H12 -3.894 1.962 0.101
H13 -3.751 2.389 1.827
H14 -3.301 0.745 1.283
H15 -1.732 1.480 -1.500
H16 0.066 0.161 0.622
H17 -0.382 -0.362 -2.428
H18 1.259 -2.117 -2.280
H19 3.691 -0.730 -0.539
H20 2.522 0.157 0.498
H21 3.583 -1.091 1.209

**CO[P@@](C)(=O)OCC1CC1**

Relaxed:
atom x y z
C1 0.118 -2.180 1.222
O2 -1.220 -1.786 0.899
P3 -1.489 -0.263 0.562
C4 -3.253 -0.284 0.337
O5 -0.965 0.708 1.525
O6 -0.893 -0.086 -0.900
C7 -0.004 1.007 -1.209
C8 1.425 0.575 -1.175
C9 2.141 0.567 0.146
C10 2.457 1.626 -0.871
H11 0.071 -3.224 1.509
H12 0.763 -2.062 0.353
H13 0.498 -1.580 2.047
H14 -3.572 0.705 0.014
H15 -3.731 -0.523 1.284
H16 -3.529 -1.021 -0.412
H17 -0.166 1.813 -0.493
H18 -0.292 1.343 -2.204
H19 1.697 -0.186 -1.894
H20 2.880 -0.203 0.313
H21 1.561 0.855 1.011
H22 3.400 1.572 -1.392
H23 2.102 2.627 -0.675

5495 meV higher:
atom x y z
C1 0.243 -2.341 1.189
O2 -1.238 -1.822 0.849
P3 -1.433 -0.281 0.527
C4 -3.178 -0.352 0.308
O5 -1.123 0.799 1.428
O6 -0.846 -0.015 -0.838
C7 0.096 1.027 -1.276
C8 1.405 0.547 -1.253
C9 2.125 0.717 0.083
C10 2.282 1.618 -0.803
H11 0.058 -3.195 1.568
H12 0.812 -2.130 0.489
H13 0.449 -1.618 2.156
H14 -3.522 0.675 0.103
H15 -3.668 -0.619 1.342
H16 -3.475 -1.100 -0.448
H17 -0.220 1.913 -0.442
H18 -0.192 1.325 -2.116
H19 1.647 -0.195 -1.925
H20 2.930 -0.190 0.287
H21 1.554 0.779 1.061
H22 3.382 1.637 -1.345
H23 2.141 2.729 -0.679

**O=C(O)N(C(F)F)C1CC1**

Relaxed:
atom x y z
O1 -0.992 1.992 -1.793
C2 -1.016 1.210 -0.874
O3 -2.145 0.847 -0.240
N4 0.083 0.575 -0.348
C5 1.348 1.039 -0.785
F6 2.047 0.051 -1.399
F7 2.096 1.416 0.278
C8 0.001 -0.254 0.827
C9 -0.704 -1.569 0.732
C10 0.790 -1.531 0.863
H11 -2.847 1.333 -0.689
H12 1.229 1.867 -1.474
H13 -0.089 0.294 1.753
H14 -1.107 -1.831 -0.233
H15 -1.299 -1.869 1.578
H16 1.235 -1.793 1.810
H17 1.373 -1.781 -0.006

1547 meV higher:
atom x y z
O1 -0.974 2.037 -1.815
C2 -1.049 1.233 -0.804
O3 -2.075 0.739 -0.205
N4 0.082 0.509 -0.328
C5 1.307 1.099 -0.811
F6 2.038 0.092 -1.387
F7 2.100 1.379 0.316
C8 0.026 -0.219 0.830
C9 -0.722 -1.609 0.732
C10 0.754 -1.588 0.869
H11 -2.840 1.338 -0.699
H12 1.312 1.890 -1.498
H13 -0.066 0.275 1.698
H14 -1.128 -1.822 -0.197
H15 -1.313 -1.869 1.587
H16 1.200 -1.774 1.772
H17 1.392 -1.861 0.027